Electron affinities of radicals, computed (gas phase, 298.15 K, machine-learned potential, ±0.4 kcal/mol):

{"radical": "CCO[CH]C(N)=O", "anion": "CCO[CH-]C(N)=O", "electron_affinity_kcal_per_mol": 25.9}
{"radical": "CCO[CH]C(=O)OC", "anion": "CCO[CH-]C(=O)OC", "electron_affinity_kcal_per_mol": 30.0}
{"radical": "CCO[CH]C(C)=O", "anion": "CCO[CH-]C(C)=O", "electron_affinity_kcal_per_mol": 32.2}
{"radical": "[CH2]C(=O)COCC", "anion": "[CH2-]C(=O)COCC", "electron_affinity_kcal_per_mol": 44.3}
{"radical": "CCOCC([NH])=O", "anion": "CCOCC([NH-])=O", "electron_affinity_kcal_per_mol": 68.9}